## Electron affinities of radicals, computed (gas phase, 298.15 K, ±0.5 kcal/mol)

radical             anion                electron affinity (kcal/mol)
CC(=O)O[N]CP(C)C    CC(=O)O[N-]CP(C)C    31.9
[CH2]C(=O)ONCP(C)C  [CH2-]C(=O)ONCP(C)C  50.0
[CH2]C(=O)ONCS      [CH2-]C(=O)ONCS      51.0
CC(=O)ONC[S]        CC(=O)ONC[S-]        58.3